Bonds broken and formed (calculated, isolated molecules, 298.15 K, bond dissociation enthalpies in kcal/mol, from a machine-learned potential, ±0.4 kcal/mol)

CC(C)(Cl)CCl + O → OCCl + CC(C)Cl; broken C-C in CC(C)(Cl)CCl 85.9, O-H in O 118.6; formed C-O in OCCl 94.6, C-H in CC(C)Cl 96.2; ΔH 204.5 - 190.8 = 13.7 kcal/mol

c1ccoc1 + N → Nc1ccco1 + [H][H]; broken C-H in c1ccoc1 119.9, N-H in N 107.2; formed C-N in Nc1ccco1 111.0, H-H in [H][H] 104.1; ΔH 227.1 - 215.1 = 12.0 kcal/mol